## Heats of reaction (calculated, gas phase, 298.15 K, ±3 kJ/mol)

reaction	heat of reaction (kJ/mol)	Gibbs energy of reaction (kJ/mol)
CS(=O)(=O)CNCCO -> CS(=O)(=O)CNCC=O + [H][H] (hydrogen)	72.8	36.1
CS(=O)(=O)C(Cl)NCCO + Cl (hydrogen chloride) -> CS(=O)(=O)CNCCO + ClCl (chlorine)	119.3	120.1
CS(=O)(=O)CNC(Cl)S(C)(=O)=O + Cl (hydrogen chloride) -> CS(=O)(=O)CNCS(C)(=O)=O + ClCl (chlorine)	118.5	115.0